Computed tautomers (isolated molecules, 298.15 K, from a machine-learned potential, ±2 kJ/mol)

tautomer A	tautomer B	ΔH (A to B) (kJ/mol)	ΔG (A to B) (kJ/mol)	B at equilibrium (%)
Oc1ccc(F)c(C2CC2)c1	OC1=CC=C(F)C(=C2CC2)C1	154	151	<1
Oc1ccc(F)c(C2CC2)c1	OC1=CC(=C2CC2)C(F)=CC1	137	134	<1
Oc1ccc(F)c(C2CC2)c1	O=C1C=C(C2CC2)C(F)=CC1	72	71	<1
Oc1ccc(F)c(C2CC2)c1	O=C1C=CC(F)=C(C2CC2)C1	74	72	<1